## Computed conformers (isolated molecules, atoms numbered as in the SMILES, hydrogens last, ±0.4 kJ/mol)

### C=Cc1cccnc1Cc1ccccc1

conformer,shape,relative energy (kJ/mol)
1,C1-C2-C3-C4 -34°; N7-C8-C9-C10 -98°; C8-C9-C10-C11 52°,0.0
2,C1-C2-C3-C4 27°; N7-C8-C9-C10 -108°; C8-C9-C10-C11 -133°,1.5
3,C1-C2-C3-C4 30°; N7-C8-C9-C10 -109°; C8-C9-C10-C11 47°,1.6
4,C1-C2-C3-C4 -29°; N7-C8-C9-C10 100°; C8-C9-C10-C11 -59°,1.8

### C=Cc1cccnc1O

conformer,shape,relative energy (kJ/mol)
1,C1-C2-C3-C4 180°; N7-C8-O9-H16 0°,0.0
2,C1-C2-C3-C4 21°; N7-C8-O9-H16 1°,0.2
3,C1-C2-C3-C4 144°; N7-C8-O9-H16 172°,21.2
4,C1-C2-C3-C4 39°; N7-C8-O9-H16 -171°,23.1

### C=Cc1ncccc1C

conformer,shape,relative energy (kJ/mol)
1,C1-C2-C3-N4 -1°,0.0
2,C1-C2-C3-N4 155°,8.6

### C=Cc1ncccc1C#N

conformer,shape,relative energy (kJ/mol)
1,C1-C2-C3-N4 0°,0.0
2,C1-C2-C3-N4 -180°,8.4

### C=Cc1ncccc1C(F)(F)F

conformer,shape,relative energy (kJ/mol)
1,C1-C2-C3-N4 0°; C7-C8-C9-F10 0°,0.0
2,C1-C2-C3-N4 139°; C7-C8-C9-F10 17°,15.6

### C=Cc1ncccc1C(N)=O

conformer,shape,relative energy (kJ/mol)
1,C1-C2-C3-N4 -15°; C7-C8-C9-N10 140°; C8-C9-N10-H18 -172°,0.0
2,C1-C2-C3-N4 1°; C7-C8-C9-N10 -44°; C8-C9-N10-H18 -175°,0.6
3,C1-C2-C3-N4 -143°; C7-C8-C9-N10 -131°; C8-C9-N10-H18 -173°,6.5
4,C1-C2-C3-N4 -153°; C7-C8-C9-N10 64°; C8-C9-N10-H18 179°,14.0